Computed bond dissociation enthalpy by substituent (isolated molecules, 298.15 K, ±2 kJ/mol)

{"substituent": "ethynyl", "molecule": "C#CCOc1cccc(C(N)=O)c1", "product": "C#CCOc1cc[c]c(C(N)=O)c1 + [H]", "bond_dissociation_enthalpy_kj_per_mol": 468}
{"substituent": "acetyl", "molecule": "CC(=O)COc1cccc(C(N)=O)c1", "product": "CC(=O)COc1cc[c]c(C(N)=O)c1 + [H]", "bond_dissociation_enthalpy_kj_per_mol": 470}
{"substituent": "methoxy", "molecule": "COCOc1cccc(C(N)=O)c1", "product": "COCOc1cc[c]c(C(N)=O)c1 + [H]", "bond_dissociation_enthalpy_kj_per_mol": 468}
{"substituent": "fluoro", "molecule": "NC(=O)c1cccc(OCF)c1", "product": "NC(=O)c1[c]ccc(OCF)c1 + [H]", "bond_dissociation_enthalpy_kj_per_mol": 469}
{"substituent": "H", "molecule": "COc1cccc(C(N)=O)c1", "product": "COc1cc[c]c(C(N)=O)c1 + [H]", "bond_dissociation_enthalpy_kj_per_mol": 468}
{"substituent": "methylthio", "molecule": "CSCOc1cccc(C(N)=O)c1", "product": "CSCOc1cc[c]c(C(N)=O)c1 + [H]", "bond_dissociation_enthalpy_kj_per_mol": 468}
{"substituent": "methoxycarbonyl", "molecule": "COC(=O)COc1cccc(C(N)=O)c1", "product": "COC(=O)COc1cc[c]c(C(N)=O)c1 + [H]", "bond_dissociation_enthalpy_kj_per_mol": 468}
{"substituent": "acetoxy", "molecule": "CC(=O)OCOc1cccc(C(N)=O)c1", "product": "CC(=O)OCOc1cc[c]c(C(N)=O)c1 + [H]", "bond_dissociation_enthalpy_kj_per_mol": 468}
{"substituent": "formyl", "molecule": "NC(=O)c1cccc(OCC=O)c1", "product": "NC(=O)c1[c]ccc(OCC=O)c1 + [H]", "bond_dissociation_enthalpy_kj_per_mol": 468}
{"substituent": "nitro", "molecule": "NC(=O)c1cccc(OC[N+](=O)[O-])c1", "product": "NC(=O)c1[c]ccc(OC[N+](=O)[O-])c1 + [H]", "bond_dissociation_enthalpy_kj_per_mol": 470}
{"substituent": "methyl", "molecule": "CCOc1cccc(C(N)=O)c1", "product": "CCOc1cc[c]c(C(N)=O)c1 + [H]", "bond_dissociation_enthalpy_kj_per_mol": 468}
{"substituent": "benzyl", "molecule": "NC(=O)c1cccc(OCCc2ccccc2)c1", "product": "NC(=O)c1[c]ccc(OCCc2ccccc2)c1 + [H]", "bond_dissociation_enthalpy_kj_per_mol": 471}
{"substituent": "vinyl", "molecule": "C=CCOc1cccc(C(N)=O)c1", "product": "C=CCOc1cc[c]c(C(N)=O)c1 + [H]", "bond_dissociation_enthalpy_kj_per_mol": 468}
{"substituent": "phenyl", "molecule": "NC(=O)c1cccc(OCc2ccccc2)c1", "product": "NC(=O)c1[c]ccc(OCc2ccccc2)c1 + [H]", "bond_dissociation_enthalpy_kj_per_mol": 468}
{"substituent": "methylsulfonyl", "molecule": "CS(=O)(=O)COc1cccc(C(N)=O)c1", "product": "CS(=O)(=O)COc1cc[c]c(C(N)=O)c1 + [H]", "bond_dissociation_enthalpy_kj_per_mol": 473}
{"substituent": "tert-butyl", "molecule": "CC(C)(C)COc1cccc(C(N)=O)c1", "product": "CC(C)(C)COc1cc[c]c(C(N)=O)c1 + [H]", "bond_dissociation_enthalpy_kj_per_mol": 468}
{"substituent": "ethyl", "molecule": "CCCOc1cccc(C(N)=O)c1", "product": "CCCOc1cc[c]c(C(N)=O)c1 + [H]", "bond_dissociation_enthalpy_kj_per_mol": 468}
{"substituent": "acetamido", "molecule": "CC(=O)NCOc1cccc(C(N)=O)c1", "product": "CC(=O)NCOc1cc[c]c(C(N)=O)c1 + [H]", "bond_dissociation_enthalpy_kj_per_mol": 485}
{"substituent": "hydroxy", "molecule": "NC(=O)c1cccc(OCO)c1", "product": "NC(=O)c1[c]ccc(OCO)c1 + [H]", "bond_dissociation_enthalpy_kj_per_mol": 469}
{"substituent": "carbamoyl", "molecule": "NC(=O)COc1cccc(C(N)=O)c1", "product": "NC(=O)COc1cc[c]c(C(N)=O)c1 + [H]", "bond_dissociation_enthalpy_kj_per_mol": 469}
{"substituent": "mercapto", "molecule": "NC(=O)c1cccc(OCS)c1", "product": "NC(=O)c1[c]ccc(OCS)c1 + [H]", "bond_dissociation_enthalpy_kj_per_mol": 469}
{"substituent": "dimethylamino", "molecule": "CN(C)COc1cccc(C(N)=O)c1", "product": "CN(C)COc1cc[c]c(C(N)=O)c1 + [H]", "bond_dissociation_enthalpy_kj_per_mol": 468}
{"substituent": "trifluoromethyl", "molecule": "NC(=O)c1cccc(OCC(F)(F)F)c1", "product": "NC(=O)c1[c]ccc(OCC(F)(F)F)c1 + [H]", "bond_dissociation_enthalpy_kj_per_mol": 469}
{"substituent": "cyclopropyl", "molecule": "NC(=O)c1cccc(OCC2CC2)c1", "product": "NC(=O)c1[c]ccc(OCC2CC2)c1 + [H]", "bond_dissociation_enthalpy_kj_per_mol": 468}
{"substituent": "amino", "molecule": "NCOc1cccc(C(N)=O)c1", "product": "NCOc1cc[c]c(C(N)=O)c1 + [H]", "bond_dissociation_enthalpy_kj_per_mol": 469}
{"substituent": "isopropyl", "molecule": "CC(C)COc1cccc(C(N)=O)c1", "product": "CC(C)COc1cc[c]c(C(N)=O)c1 + [H]", "bond_dissociation_enthalpy_kj_per_mol": 468}
{"substituent": "chloro", "molecule": "NC(=O)c1cccc(OCCl)c1", "product": "NC(=O)c1[c]ccc(OCCl)c1 + [H]", "bond_dissociation_enthalpy_kj_per_mol": 469}
{"substituent": "cyano", "molecule": "N#CCOc1cccc(C(N)=O)c1", "product": "N#CCOc1cc[c]c(C(N)=O)c1 + [H]", "bond_dissociation_enthalpy_kj_per_mol": 470}
{"substituent": "bromo", "molecule": "NC(=O)c1cccc(OCBr)c1", "product": "NC(=O)c1[c]ccc(OCBr)c1 + [H]", "bond_dissociation_enthalpy_kj_per_mol": 469}
{"substituent": "aminomethyl", "molecule": "NCCOc1cccc(C(N)=O)c1", "product": "NCCOc1cc[c]c(C(N)=O)c1 + [H]", "bond_dissociation_enthalpy_kj_per_mol": 468}
{"substituent": "carboxy", "molecule": "NC(=O)c1cccc(OCC(=O)O)c1", "product": "NC(=O)c1[c]ccc(OCC(=O)O)c1 + [H]", "bond_dissociation_enthalpy_kj_per_mol": 468}
{"substituent": "hydroxymethyl", "molecule": "NC(=O)c1cccc(OCCO)c1", "product": "NC(=O)c1[c]ccc(OCCO)c1 + [H]", "bond_dissociation_enthalpy_kj_per_mol": 468}